# Calculated conformers (gas phase, atoms numbered as in the SMILES, hydrogens last, ±0.004 eV)

## Nc1c(B(O)O)cc(C(=O)O)c2snnc12

| conformer | shape | energy above the lowest (eV) |
| --- | --- | --- |
| 1 | H17-N1-C2-C3 0°; C2-C3-B4-O5 0°; C3-B4-O5-H19 180°; C3-B4-O6-H20 0°; C7-C8-C9-O10 0°; hydrogen bond N1-H···O5 1.98 Å | 0.000 |
| 2 | H17-N1-C2-C3 2°; C2-C3-B4-O5 180°; C3-B4-O5-H19 180°; C3-B4-O6-H20 -180°; C7-C8-C9-O10 -180°; hydrogen bond N1-H···O6 2.02 Å | 0.049 |
| 3 | H17-N1-C2-C3 -178°; C2-C3-B4-O5 0°; C3-B4-O5-H19 -180°; C3-B4-O6-H20 -180°; C7-C8-C9-O10 0°; hydrogen bond N1-H···O5 2.02 Å | 0.113 |
| 4 | H17-N1-C2-C3 6°; C2-C3-B4-O5 -12°; C3-B4-O5-H19 178°; C3-B4-O6-H20 -7°; C7-C8-C9-O10 173°; hydrogen bond N1-H···O5 2.00 Å | 0.269 |
| 5 | H17-N1-C2-C3 180°; C2-C3-B4-O5 -180°; C3-B4-O5-H19 -180°; C3-B4-O6-H20 -179°; C7-C8-C9-O10 -179°; hydrogen bond N1-H···O6 2.03 Å | 0.278 |

## NC(=O)c1cc([N+](=O)[O-])no1

| conformer | shape | energy above the lowest (eV) |
| --- | --- | --- |
| 1 | H12-N1-C2-O3 179°; N1-C2-C4-C5 -180°; C5-C6-N7-O8 179° | 0.000 |
| 2 | H12-N1-C2-O3 1°; N1-C2-C4-C5 -1°; C5-C6-N7-O8 -180° | 0.172 |

## O=S(=O)(NCS)c1cccc(-c2ccccc2)c1

| conformer | shape | energy above the lowest (eV) |
| --- | --- | --- |
| 1 | O1-S2-N4-C5 -178°; S2-N4-C5-S6 -175°; N4-C5-S6-H22 63°; O1-S2-C7-C8 25°; C10-C11-C12-C13 38° | 0.000 |
| 2 | O1-S2-N4-C5 51°; S2-N4-C5-S6 -177°; N4-C5-S6-H22 65°; O1-S2-C7-C8 -18°; C10-C11-C12-C13 142° | 0.003 |
| 3 | O1-S2-N4-C5 177°; S2-N4-C5-S6 173°; N4-C5-S6-H22 -64°; O1-S2-C7-C8 -24°; C10-C11-C12-C13 -142° | 0.009 |
| 4 | O1-S2-N4-C5 51°; S2-N4-C5-S6 -177°; N4-C5-S6-H22 64°; O1-S2-C7-C8 -21°; C10-C11-C12-C13 -143° | 0.014 |
| 5 | O1-S2-N4-C5 32°; S2-N4-C5-S6 179°; N4-C5-S6-H22 -63°; O1-S2-C7-C8 1°; C10-C11-C12-C13 142° | 0.047 |

## C#C[C@@H](Cl)CCC#N

| conformer | shape | energy above the lowest (eV) |
| --- | --- | --- |
| 1 | C2-C3-C5-C6 177°; C3-C5-C6-C7 -60° | 0.000 |
| 2 | C2-C3-C5-C6 -59°; C3-C5-C6-C7 178° | 0.010 |
| 3 | C2-C3-C5-C6 61°; C3-C5-C6-C7 62° | 0.011 |
| 4 | C2-C3-C5-C6 176°; C3-C5-C6-C7 -175° | 0.038 |
| 5 | C2-C3-C5-C6 61°; C3-C5-C6-C7 179° | 0.045 |

## O=C1CC[C@@H](Cl)C[C@@H]1c1ccccc1

| conformer | shape | energy above the lowest (eV) |
| --- | --- | --- |
| 1 | C7-C8-C9-C10 109° | 0.000 |
| 2 | C7-C8-C9-C10 107° | 0.182 |
| 3 | C7-C8-C9-C10 175° | 0.218 |

## O=C1CC[C@@H](Cl)C[C@H]1c1ccccc1

| conformer | shape | energy above the lowest (eV) |
| --- | --- | --- |
| 1 | C7-C8-C9-C10 -110° | 0.000 |
| 2 | C7-C8-C9-C10 70° | 0.151 |
| 3 | C7-C8-C9-C10 47° | 0.173 |
| 4 | C7-C8-C9-C10 -162° | 0.174 |